Calculated bonds broken and formed (isolated molecules, 298.15 K, bond dissociation enthalpies in kcal/mol, from a machine-learned potential, ±0.5 kcal/mol)

NCCC=NCCN + hydrogen sulfide (S) -> NCS + CC=NCCN
Broken: C-C in NCCC=NCCN 71.9, S-H in hydrogen sulfide (S) 90.9
Formed: C-S in NCS 69.1, C-H in CC=NCCN 91.1
ΔH = 162.8 - 160.2 = 2.6 kcal/mol

NCCN=CCC1CC1 + hydrogen fluoride (F) -> NCCF + N=CCC1CC1
Broken: C-N in NCCN=CCC1CC1 76.7, F-H in hydrogen fluoride (F) 136.3
Formed: C-F in NCCF 113.9, N-H in N=CCC1CC1 89.5
ΔH = 213.0 - 203.4 = 9.6 kcal/mol

NCCN=CCCO + hydrogen fluoride (F) -> NF + CCN=CCCO
Broken: N-C in NCCN=CCCO 87.5, F-H in hydrogen fluoride (F) 136.3
Formed: N-F in NF 69.7, C-H in CCN=CCCO 102.3
ΔH = 223.8 - 172.0 = 51.8 kcal/mol

NCN=CCC=O + ammonia (N) -> NCN=CCC(N)=O + hydrogen ([H][H])
Broken: C-H in NCN=CCC=O 89.1, N-H in ammonia (N) 107.2
Formed: C-N in NCN=CCC(N)=O 100.6, H-H in hydrogen ([H][H]) 104.1
ΔH = 196.3 - 204.7 = -8.4 kcal/mol